Bonds broken and formed, calculated (isolated molecules, 298.15 K, bond dissociation enthalpies in kcal/mol, machine-learned potential, ±0.5 kcal/mol)

CSC1CCN(CO)C1 + Cl (hydrogen chloride) → CCl (chloromethane) + OCN1CCC(S)C1
Broken: C-S in CSC1CCN(CO)C1 74.3, Cl-H in Cl (hydrogen chloride) 103.0
Formed: C-Cl in CCl (chloromethane) 83.6, S-H in OCN1CCC(S)C1 87.6
ΔH = 177.3 - 171.2 = 6.1 kcal/mol